Electron affinities of radicals, computed (gas phase, 298.15 K, machine-learned potential, ±2 kJ/mol)

| radical | anion | electron affinity (kJ/mol) |
| --- | --- | --- |
| CSc1cccnc1[O] | CSc1cccnc1[O-] | 267 |
| [O]c1cocc1Br | [O-]c1cocc1Br | 211 |
| [NH]c1cscc1C=O | [NH-]c1cscc1C=O | 182 |
| CN(C)CC#CCC[O] | CN(C)CC#CCC[O-] | 204 |